# Geometry and vibrations, calculated (gas phase, Å, at the energy minimum)

## C[Si](C)(C)c1cc(NC(=O)N[C@H]2SCCC[C@H]2NN)cnc1C=O, C15H25N5O2SSi

49
C[Si](C)(C)c1cc(NC(=O)N[C@H]2SCCC[C@H]2NN)cnc1C=O C15H25N5O2SSi
N 3.584 -3.026 0.882
H -0.439 -0.875 -3.527
N 1.004 -2.096 0.691
S 0.369 -2.509 3.313
H 0.010 5.286 -1.427
C 2.104 -4.704 1.770
H 0.174 -1.696 -1.506
N 0.045 -0.851 -0.977
H -1.296 6.345 -0.904
H -1.258 5.755 -2.571
C 1.590 -2.206 2.014
C -0.091 -4.199 2.881
C -2.202 3.093 -4.213
O -2.589 4.209 -3.940
H -0.808 -4.505 3.641
N 4.327 -1.833 1.136
C 0.400 -0.899 0.361
N -1.268 0.982 -3.809
H -4.193 5.126 -0.512
H -0.799 1.540 -0.019
H 5.137 -2.023 1.717
C 2.662 -3.301 1.984
H -4.434 3.398 -0.742
H 2.941 -5.406 1.747
C -1.683 3.753 0.837
H -2.004 4.640 1.387
H 0.771 -6.148 2.630
C -0.536 0.210 -1.664
H 4.200 -3.823 0.771
Si -2.056 4.014 -0.980
H -2.238 2.700 -5.241
H 1.591 -5.139 3.819
C -1.640 2.137 -3.236
H -2.217 2.898 1.255
H -0.606 -4.190 1.918
H 1.625 -4.752 0.788
H -4.213 4.454 -2.146
H 3.169 -3.260 2.956
H 4.650 -1.470 0.252
C -3.899 4.270 -1.122
C -0.733 0.050 -3.040
H -0.619 3.612 1.034
H 2.054 -1.262 2.299
C -1.057 5.487 -1.537
C 1.108 -5.131 2.840
O 0.187 -0.008 1.154
H 1.620 -2.479 -0.015
C -0.937 1.413 -1.080
C -1.509 2.419 -1.865

Vibrational wavenumbers, cm⁻¹: 11, 16, 37, 45, 63, 70, 83, 84, 104, 115, 126, 138, 150, 152, 159, 164, 177, 184, 219, 222, 225, 232, 246, 254, 260, 297, 308, 313, 348, 356, 361, 379, 397, 442, 460, 468, 479, 516, 539, 557, 575, 627, 639, 658, 688, 693, 694, 707, 709, 756, 757, 765, 786, 788, 794, 822, 843, 861, 868, 870, 872, 877, 914, 924, 945, 958, 969, 986, 1028, 1031, 1037, 1074, 1086, 1096, 1110, 1157, 1165, 1184, 1219, 1226, 1238, 1253, 1264, 1284, 1285, 1290, 1295, 1299, 1306, 1326, 1338, 1345, 1362, 1383, 1388, 1393, 1408, 1417, 1455, 1461, 1464, 1467, 1467, 1470, 1477, 1485, 1485, 1493, 1497, 1504, 1551, 1603, 1619, 1675, 1752, 1781, 2979, 2995, 3023, 3024, 3029, 3029, 3034, 3044, 3066, 3084, 3087, 3100, 3101, 3103, 3110, 3112, 3133, 3148, 3149, 3253, 3459, 3474, 3523, 3588, 3624
Zero-point energy: 252.1 kcal/mol
Entropy at 298.15 K (vibrations below 60 cm^-1 counted as 60): 736.4 J/(mol K)
Rotational constants (GHz): 0.429, 0.081, 0.077

## C[Si](C)(C)c1cc(NC(=O)N[C@H]2SCCC[C@@H]2NN)cnc1C=O, C15H25N5O2SSi

49
C[Si](C)(C)c1cc(NC(=O)N[C@H]2SCCC[C@@H]2NN)cnc1C=O C15H25N5O2SSi
H 4.434 -4.915 0.211
H -4.506 -1.319 0.043
H 3.339 -2.070 -1.944
N 2.110 -1.303 0.467
H 6.256 -0.435 -0.908
H -0.268 -1.045 0.205
N 0.109 -0.169 0.523
C -5.428 2.125 -1.720
C -6.081 1.221 1.198
H 5.831 0.349 1.678
C -0.807 0.881 0.604
H 3.752 -0.659 1.579
Si -4.885 1.146 -0.229
N 5.826 0.607 0.701
C 4.348 -0.911 -0.461
N 5.711 -0.588 -0.070
C -3.579 4.005 0.937
C -2.673 2.845 0.782
O 2.094 0.954 0.781
O -4.762 3.982 0.675
H -5.804 -0.962 -1.085
H -2.374 -0.375 -0.125
H -6.271 2.241 1.522
H 4.957 -3.961 -2.031
H -3.082 4.910 1.318
H -6.367 1.717 -2.098
H 5.017 1.206 0.549
C 4.362 -1.947 -1.578
H 5.932 -3.193 -0.777
C -4.807 -0.652 -0.766
H 4.942 -1.543 -2.411
C 3.542 -1.356 0.766
H 0.513 2.417 1.354
C -3.116 1.597 0.306
S 3.994 -2.968 1.425
C 1.485 -0.085 0.614
C 4.044 -3.946 -0.098
H -5.578 3.176 -1.488
H 1.598 -2.117 0.768
C -0.492 2.165 1.061
H 3.828 -0.015 -0.833
H 3.032 -4.099 -0.476
N -1.415 3.117 1.143
C 4.918 -3.303 -1.160
C -2.127 0.619 0.231
H -5.699 0.651 2.047
H -4.689 2.046 -2.520
H -7.029 0.769 0.900
H -4.133 -0.810 -1.611

Vibrational wavenumbers, cm⁻¹: 10, 19, 33, 47, 67, 70, 79, 85, 104, 110, 120, 122, 142, 155, 156, 165, 178, 184, 218, 224, 231, 234, 247, 251, 256, 288, 327, 336, 346, 355, 359, 378, 410, 432, 444, 469, 487, 496, 510, 569, 588, 634, 641, 660, 672, 688, 691, 701, 711, 741, 755, 764, 772, 788, 814, 822, 834, 853, 868, 870, 870, 876, 917, 921, 944, 956, 959, 981, 1023, 1029, 1053, 1062, 1094, 1110, 1111, 1135, 1167, 1188, 1215, 1227, 1246, 1261, 1273, 1284, 1286, 1292, 1294, 1308, 1312, 1317, 1326, 1348, 1375, 1385, 1390, 1401, 1412, 1415, 1455, 1461, 1466, 1468, 1468, 1472, 1478, 1479, 1482, 1485, 1490, 1517, 1552, 1603, 1622, 1688, 1751, 1764, 2958, 2990, 3021, 3030, 3030, 3032, 3038, 3043, 3069, 3073, 3098, 3100, 3102, 3104, 3105, 3109, 3150, 3150, 3161, 3247, 3437, 3520, 3567, 3594, 3623
Zero-point energy: 252.2 kcal/mol
Entropy at 298.15 K (vibrations below 60 cm^-1 counted as 60): 738.8 J/(mol K)
Rotational constants (GHz): 0.472, 0.072, 0.067

## C[C@](Br)(CC(F)F)[C@](O)(c1ncnc(S)c1[Si](C)(C)C)C(F)F, C13H19BrF4N2OSSi

42
C[C@](Br)(CC(F)F)[C@](O)(c1ncnc(S)c1[Si](C)(C)C)C(F)F C13H19BrF4N2OSSi
S -0.138 -1.610 -3.861
F -0.997 3.534 0.867
F -0.270 -0.597 3.696
C -0.380 -1.322 2.561
H -2.542 0.237 -0.571
N -1.469 -2.824 -1.992
O 0.627 0.401 1.258
H -1.175 1.400 3.339
C -0.519 -0.412 1.331
H -2.570 -3.837 -0.584
H 2.249 2.266 -1.691
H 2.618 -1.440 0.526
C 1.314 1.757 -1.447
H -1.293 1.492 -0.509
C -0.555 2.882 1.979
C 0.044 -1.122 -1.116
C -1.727 0.590 1.402
H 3.849 -0.851 -0.569
C -1.501 1.767 2.371
H -2.911 1.826 0.109
H 2.677 -1.545 -3.128
C -1.880 -3.020 -0.750
H -1.068 -2.479 -4.269
H -1.174 -2.049 2.659
H 3.165 0.245 0.613
H 1.385 -0.133 1.520
C -2.144 1.061 0.016
N -1.554 -2.280 0.298
H 0.922 2.185 -0.530
H 0.612 1.971 -2.256
H 0.473 2.588 1.810
F 0.813 -1.982 2.420
H 3.503 -0.014 -2.860
H -2.469 2.248 2.514
Br -3.305 -0.336 2.158
C -0.643 -1.320 0.102
F -0.574 3.794 2.991
C 2.519 -0.480 -2.965
H 2.054 -0.059 -3.854
C -0.534 -1.882 -2.166
Si 1.642 -0.076 -1.357
C 2.923 -0.575 -0.066

Vibrational wavenumbers, cm⁻¹: 17, 27, 37, 48, 69, 80, 90, 105, 133, 140, 146, 158, 163, 176, 181, 198, 212, 220, 224, 234, 239, 256, 277, 285, 301, 308, 313, 327, 328, 352, 354, 358, 375, 405, 425, 446, 455, 496, 499, 526, 531, 575, 598, 643, 661, 686, 712, 713, 729, 740, 775, 789, 795, 812, 840, 854, 862, 867, 874, 925, 936, 985, 997, 1017, 1032, 1058, 1076, 1095, 1122, 1144, 1145, 1175, 1179, 1205, 1214, 1233, 1288, 1290, 1293, 1301, 1317, 1339, 1344, 1347, 1381, 1409, 1417, 1418, 1424, 1431, 1460, 1462, 1474, 1476, 1478, 1491, 1493, 1498, 1505, 1552, 1563, 2710, 3024, 3024, 3031, 3058, 3078, 3100, 3105, 3105, 3112, 3144, 3144, 3148, 3159, 3162, 3182, 3191, 3202, 3783
Zero-point energy: 196.5 kcal/mol
Entropy at 298.15 K (vibrations below 60 cm^-1 counted as 60): 714.1 J/(mol K)
Rotational constants (GHz): 0.249, 0.154, 0.129

## C[C@](Br)(CC(F)F)[C@@](O)(c1ncnc(S)c1[Si](C)(C)C)C(F)F, C13H19BrF4N2OSSi

42
C[C@](Br)(CC(F)F)[C@@](O)(c1ncnc(S)c1[Si](C)(C)C)C(F)F C13H19BrF4N2OSSi
F 3.012 4.211 -0.628
H 1.780 -2.698 -0.470
C 2.108 1.411 0.572
H -1.432 -4.258 1.668
H -0.096 3.269 -0.221
N -0.970 1.567 0.971
H -1.504 0.177 -2.155
H -2.364 -1.958 -1.736
C -1.160 -0.781 2.274
F 1.769 4.202 1.165
Br 2.668 1.540 -2.175
S -1.079 -2.187 3.330
H -1.891 2.347 2.637
C -0.567 0.440 0.372
H 1.349 5.275 -0.448
H 0.630 3.467 -1.810
C -1.846 -3.745 0.804
C -1.388 -2.450 -1.748
Si -0.667 -2.530 -0.019
H -2.792 -3.292 1.104
N -1.542 0.337 2.897
H -1.566 -3.478 -2.071
F -1.562 2.123 -1.767
H 1.438 -0.372 -1.964
O 0.774 -0.540 -1.281
H 1.351 -3.357 1.112
C -0.828 1.020 -2.034
C 1.339 1.762 -0.696
C 1.726 4.284 -0.196
C 0.840 3.208 -0.774
H -0.757 -1.967 -2.486
H -1.367 -1.459 4.415
H -2.071 -4.503 0.051
H 1.507 1.640 1.449
H 3.026 1.988 0.627
H 1.013 -4.290 -0.342
C -0.767 -0.847 0.910
C 0.201 0.691 -0.932
C 1.036 -3.279 0.070
F -0.207 1.235 -3.221
H 2.356 0.351 0.569
C -1.499 1.449 2.177

Vibrational wavenumbers, cm⁻¹: 23, 31, 40, 54, 63, 75, 93, 108, 122, 125, 135, 148, 161, 172, 177, 188, 193, 198, 210, 223, 231, 242, 248, 270, 282, 297, 302, 323, 336, 348, 360, 383, 400, 414, 420, 425, 455, 486, 504, 532, 540, 568, 618, 644, 655, 686, 698, 698, 710, 741, 775, 788, 796, 804, 820, 860, 872, 876, 877, 914, 930, 961, 982, 985, 1048, 1061, 1102, 1127, 1139, 1143, 1168, 1177, 1190, 1202, 1212, 1240, 1278, 1286, 1290, 1302, 1303, 1325, 1382, 1394, 1403, 1408, 1418, 1422, 1429, 1433, 1458, 1461, 1468, 1470, 1472, 1479, 1491, 1500, 1507, 1554, 1563, 2710, 3027, 3030, 3030, 3062, 3081, 3093, 3098, 3102, 3105, 3122, 3138, 3141, 3144, 3146, 3163, 3163, 3191, 3678
Zero-point energy: 196.0 kcal/mol
Entropy at 298.15 K (vibrations below 60 cm^-1 counted as 60): 723.3 J/(mol K)
Rotational constants (GHz): 0.290, 0.137, 0.117

## CC(=O)CNS(=O)(=O)c1cccc(S)c1, C9H11NO3S2

26
CC(=O)CNS(=O)(=O)c1cccc(S)c1 C9H11NO3S2
H -1.501 0.515 2.543
H -0.774 0.146 -2.138
C 0.630 0.219 2.721
H -2.707 -0.574 -0.070
C 1.864 0.338 2.094
C -0.534 0.604 2.070
H 0.825 1.683 -0.851
H -1.949 -1.102 -2.480
C 0.633 -2.158 -1.673
H 0.579 -0.177 3.725
H 0.434 -2.286 -2.737
C -1.413 -0.601 -1.669
S 3.544 0.960 0.054
H 2.765 0.037 2.611
C -0.436 1.117 0.782
N -2.365 0.053 -0.791
O -1.538 2.336 -1.201
C 0.790 1.256 0.141
H 3.172 1.712 -0.986
S -1.909 1.481 -0.122
C -0.586 -1.660 -0.954
O -0.929 -2.073 0.131
O -2.934 1.819 0.806
H 0.970 -3.092 -1.234
H 1.421 -1.409 -1.572
C 1.950 0.858 0.802

Vibrational wavenumbers, cm⁻¹: 26, 42, 63, 83, 109, 129, 136, 141, 189, 223, 235, 260, 308, 322, 363, 386, 436, 441, 456, 485, 510, 576, 586, 621, 660, 693, 698, 798, 801, 820, 831, 906, 922, 928, 939, 994, 1000, 1013, 1088, 1106, 1117, 1142, 1152, 1190, 1205, 1213, 1252, 1300, 1336, 1354, 1398, 1406, 1448, 1464, 1471, 1486, 1487, 1502, 1620, 1628, 1781, 2714, 3036, 3041, 3109, 3112, 3164, 3187, 3195, 3204, 3220, 3519
Zero-point energy: 121.2 kcal/mol
Entropy at 298.15 K (vibrations below 60 cm^-1 counted as 60): 522.2 J/(mol K)
Rotational constants (GHz): 0.651, 0.400, 0.341

## O=C(C[N+](=O)[O-])OCS, C3H5NO4S

14
O=C(C[N+](=O)[O-])OCS C3H5NO4S
O 0.877 0.856 0.302
H 2.108 -0.777 -1.070
H 1.389 1.340 -2.146
S 1.015 0.308 -2.910
C -1.191 -0.149 1.034
H -2.073 0.031 0.428
C 0.054 -0.008 0.187
O -1.725 1.925 1.901
N -1.157 0.868 2.115
H -1.224 -1.130 1.497
C 1.193 -0.935 -1.630
O -0.549 0.568 3.129
H 1.200 -1.902 -2.119
O 0.082 -0.993 -0.717

Vibrational wavenumbers, cm⁻¹: 31, 51, 86, 100, 160, 277, 302, 348, 438, 462, 587, 606, 704, 730, 788, 822, 927, 951, 1006, 1020, 1087, 1215, 1222, 1303, 1354, 1393, 1413, 1456, 1471, 1628, 1821, 2714, 3113, 3115, 3187, 3188
Zero-point energy: 58.7 kcal/mol
Entropy at 298.15 K (vibrations below 60 cm^-1 counted as 60): 409.1 J/(mol K)
Rotational constants (GHz): 3.764, 0.629, 0.600